Conformers, calculated (gas phase, atoms numbered as in the SMILES, hydrogens last, from a machine-learned potential, ±0.1 kcal/mol)

**CN(C)c1c(Sc2ncon2)ncc2ncsc12**

{"conformer": "1", "shape": "C1-N2-C4-C5 145°; C4-C5-S6-C7 -44°; C5-S6-C7-N8 -44°", "delta_e_kcal_per_mol": 0.00}
{"conformer": "2", "shape": "C1-N2-C4-C5 139°; C4-C5-S6-C7 -63°; C5-S6-C7-N8 173°", "delta_e_kcal_per_mol": 0.80}
{"conformer": "3", "shape": "C1-N2-C4-C5 60°; C4-C5-S6-C7 147°; C5-S6-C7-N8 -54°", "delta_e_kcal_per_mol": 1.21}

**CN(C)c1c([N+](=O)[O-])ccc(S(C)(=O)=O)c1OC(F)(F)F**

{"conformer": "1", "shape": "C1-N2-C4-C5 33°; C4-C5-N6-O7 48°; C10-C11-S12-C13 121°; C11-C16-O17-C18 -108°; C16-O17-C18-F19 -108°", "delta_e_kcal_per_mol": 0.00}
{"conformer": "2", "shape": "C1-N2-C4-C5 -110°; C4-C5-N6-O7 49°; C10-C11-S12-C13 -110°; C11-C16-O17-C18 -117°; C16-O17-C18-F19 133°", "delta_e_kcal_per_mol": 1.58}

**CN(C)c1c([N+](=O)[O-])ccc2ccccc12**

{"conformer": "1", "shape": "C1-N2-C4-C5 -36°; C4-C5-N6-O7 135°", "delta_e_kcal_per_mol": 0.00}
{"conformer": "2", "shape": "C1-N2-C4-C5 -107°; C4-C5-N6-O7 -101°", "delta_e_kcal_per_mol": 3.32}